# Computed enthalpies of isomers (isolated molecules, 298.15 K)

## C8H10O2S (±0.009 eV)

isomer	ΔH relative to the lowest isomer listed (eV)
C=C(/C=C\C#CC)S(C)(=O)=O	0.016
C=C(/C=C/C#CC)S(C)(=O)=O	0.000

## C10H18O3 (±0.01 eV)

isomer	ΔH relative to the lowest isomer listed (eV)
COCCOC(=O)/C=C\C(C)(C)C	0.231
COCCOC(=O)/C=C/C(C)(C)C	0.000

## C13H16OS (±0.011 eV)

isomer	ΔH relative to the lowest isomer listed (eV)
CC(=O)C[C@H]1CCC=C[C@@H]1c1cccs1	0.029
CC(=O)C[C@H]1CCC=C[C@H]1c1cccs1	0.000

## C6H14ClNSi (±0.008 eV)

isomer	ΔH relative to the lowest isomer listed (eV)
C/N=C(\CCl)[Si](C)(C)C	0.044
C/N=C(/CCl)[Si](C)(C)C	0.000

## C15H16N2OS (±0.04 eV)

isomer	ΔH relative to the lowest isomer listed (eV)
C/C(=C/C[C@H]1[C@@H](C#N)[C@@H]1C(N)=O)c1cccc(S)c1	0.018
O=C(c1nncc2ccccc12)[C@H]1CCCC[C@H]1S	0.000

## C5H11F2NO (±0.018 eV)

isomer	ΔH relative to the lowest isomer listed (eV)
C[N+](C)([O-])CCC(F)F	2.668
NC[C@H](CCO)C(F)F	0.472
NC[C@H](CO)CC(F)F	0.430
N[C@H](CCO)CC(F)F	0.389
CC[C@](N)(O)CC(F)F	0.000

## C13H24N4P2S (±0.013 eV)

isomer	ΔH relative to the lowest isomer listed (eV)
CP(C)[C@H]1CCC[C@H](/C=C/C[P@](CS)c2nnn[nH]2)C1	0.133
CP(C)[C@H]1CCC[C@H](/C=C\C[P@@](CS)c2nnn[nH]2)C1	0.119
CP(C)[C@H]1CCC[C@H](/C=C/C[P@@](CS)c2nnn[nH]2)C1	0.088
CP(C)[C@H]1CCC[C@@H](/C=C/C[P@](CS)c2nnn[nH]2)C1	0.000

## C6H5ClN2O (±0.02 eV)

isomer	ΔH relative to the lowest isomer listed (eV)
O/N=C/c1cncc(Cl)c1	2.214
CC(=O)c1ncc(Cl)cn1	0.881
NC(=O)c1cncc(Cl)c1	0.078
NC(=O)c1ccnc(Cl)c1	0.000